Electron affinities of radicals (computed, isolated molecules, 298.15 K, from a machine-learned potential, ±0.5 kcal/mol)

| radical | anion | electron affinity (kcal/mol) |
| --- | --- | --- |
| CC(C)(CC[O])C1CC1 | CC(C)(CC[O-])C1CC1 | 44.7 |
| CC(C)([CH]C=O)C1CC1 | CC(C)([CH-]C=O)C1CC1 | 46.3 |
| CC(C)(CC[O])[N+](=O)[O-] | CC(C)(CC[O-])[N+](=O)[O-] | 56.8 |
| CC(C)(CCN)C([NH])=O | CC(C)(CCN)C([NH-])=O | 69.6 |
| CC(C)(CCO)C([NH])=O | CC(C)(CCO)C([NH-])=O | 71.3 |
| CC(C)(CC=O)C([O])=O | CC(C)(CC=O)C(=O)[O-] | 86.8 |
| CC(C)(CCl)C([O])=O | CC(C)(CCl)C(=O)[O-] | 87.3 |
| CC(C)(CCO)C([O])=O | CC(C)(CCO)C(=O)[O-] | 88.6 |